Acidities (calculated, isolated molecules, 298.15 K, machine-learned potential, ±0.02 eV):

CSc1ccnc(C(N)=O)c1

ion formed: atom; deprotonation enthalpy (eV)
- CSc1ccnc(C([NH-])=O)c1: N; 15.628

NCc1cccc2ccc(Cl)cc12

- [NH-]Cc1cccc2ccc(Cl)cc12: N; 16.676

C[Si](C)(C)C1CCCN1

- C[Si](C)(C)C1CCC[N-]1: N; 16.664

CN(C)CC=NO

- CN(C)CC=N[O-]: O; 15.683

C#CCC(F)OC(C)=O

- C#CCC(F)OC([CH2-])=O: C; 15.695
- [C-]#CCC(F)OC(C)=O: C; 16.104

CC(=O)NC(=S)N[Si](C)(C)C

- CC(=O)NC(=S)[N-][Si](C)(C)C: N; 14.700
- CC(=O)[N-]C(=S)N[Si](C)(C)C: N; 14.737
- [CH2-]C(=O)NC(=S)N[Si](C)(C)C: C; 15.161